Conformers, calculated (gas phase, atoms numbered as in the SMILES, hydrogens last, machine-learned potential, ±0.004 eV)

NS(=O)(=O)[C@@]1(OCc2nn[nH]n2)OC[C@@H]2C[C@H](CO)C[C@@H]21

conformer  shape                                                                                                                       energy above the lowest (eV)
1          H22-N1-S2-O3 51°; N1-S2-C5-O6 50°; S2-C5-O6-C7 77°; C5-O6-C7-C8 -133°; O6-C7-C8-N9 -148°; hydrogen bond N1-H···N12 2.13 Å   0.000
2          H22-N1-S2-O3 -102°; N1-S2-C5-O6 53°; S2-C5-O6-C7 74°; C5-O6-C7-C8 -130°; O6-C7-C8-N9 39°; hydrogen bond N1-H···N9 2.09 Å    0.002
3          H22-N1-S2-O3 -175°; N1-S2-C5-O6 48°; S2-C5-O6-C7 73°; C5-O6-C7-C8 -134°; O6-C7-C8-N9 41°; hydrogen bond N1-H···N9 2.05 Å    0.004
4          H22-N1-S2-O3 160°; N1-S2-C5-O6 54°; S2-C5-O6-C7 78°; C5-O6-C7-C8 -132°; O6-C7-C8-N9 -147°; hydrogen bond N1-H···N12 2.19 Å  0.045
5          H22-N1-S2-O3 9°; N1-S2-C5-O6 62°; S2-C5-O6-C7 89°; C5-O6-C7-C8 88°; O6-C7-C8-N9 -156°                                       0.083

NS(=O)(=O)[C@@]1(S(=O)(=O)NC2CCCC2)[C@@H](C=O)O[C@]1(NO)[N+](=O)[O-]

conformer  shape                                                                                                                                                                                                                           energy above the lowest (eV)
1          H25-N1-S2-O3 -57°; N1-S2-C5-S6 -63°; S2-C5-S6-O7 -175°; C5-S6-N9-C10 96°; S6-N9-C10-C11 92°; hydrogen bond N1-H···O8 2.10 Å; hydrogen bond N1-H···O17 2.06 Å; hydrogen bond N9-H···O24 2.06 Å; hydrogen bond O21-H···O4 1.86 Å  0.000
2          H25-N1-S2-O3 10°; N1-S2-C5-S6 76°; S2-C5-S6-O7 -178°; C5-S6-N9-C10 88°; S6-N9-C10-C11 -165°; hydrogen bond N9-H···O4 2.08 Å                                                                                                     0.081
3          H25-N1-S2-O3 -175°; N1-S2-C5-S6 174°; S2-C5-S6-O7 -61°; C5-S6-N9-C10 -101°; S6-N9-C10-C11 161°; hydrogen bond N1-H···O17 2.10 Å                                                                                                 0.134
4          H25-N1-S2-O3 -178°; N1-S2-C5-S6 69°; S2-C5-S6-O7 -42°; C5-S6-N9-C10 -98°; S6-N9-C10-C11 -90°; hydrogen bond N1-H···O7 2.08 Å; hydrogen bond O21-H···O3 2.17 Å                                                                   0.156
5          H25-N1-S2-O3 25°; N1-S2-C5-S6 -165°; S2-C5-S6-O7 -40°; C5-S6-N9-C10 -111°; S6-N9-C10-C11 -90°                                                                                                                                   0.250

NS(=O)(=O)[C@@]1(S(=O)(=O)NC2CCCC2)[C@H](C=O)O[C@@]1(NO)[N+](=O)[O-]

conformer  shape                                                                                                                                                                                          energy above the lowest (eV)
1          H25-N1-S2-O3 170°; N1-S2-C5-S6 -71°; S2-C5-S6-O7 179°; C5-S6-N9-C10 -99°; S6-N9-C10-C11 168°; hydrogen bond N1-H···O8 2.08 Å; hydrogen bond N9-H···O4 2.07 Å; hydrogen bond N20-H···O7 2.15 Å  0.000
2          H25-N1-S2-O3 10°; N1-S2-C5-S6 173°; S2-C5-S6-O7 -72°; C5-S6-N9-C10 -96°; S6-N9-C10-C11 157°                                                                                                    0.092
3          H25-N1-S2-O3 107°; N1-S2-C5-S6 -76°; S2-C5-S6-O7 174°; C5-S6-N9-C10 -98°; S6-N9-C10-C11 -114°; hydrogen bond N9-H···O3 2.19 Å; hydrogen bond N20-H···O7 2.11 Å                                 0.098
4          H25-N1-S2-O3 -27°; N1-S2-C5-S6 -73°; S2-C5-S6-O7 168°; C5-S6-N9-C10 -129°; S6-N9-C10-C11 163°; hydrogen bond N1-H···O8 2.20 Å                                                                  0.135
5          H25-N1-S2-O3 -20°; N1-S2-C5-S6 -81°; S2-C5-S6-O7 -73°; C5-S6-N9-C10 -119°; S6-N9-C10-C11 -83°                                                                                                  0.195

NS(=O)(=O)[C@@]1(S)[C@H](O)[C@@H](/C=N\O)[C@@H]1O

conformer  shape                                                                                                                             energy above the lowest (eV)
1          H15-N1-S2-O3 -177°; N1-S2-C5-S6 62°; S2-C5-S6-H17 -120°; C5-C7-O8-H19 -42°; C7-C9-C10-N11 163°; hydrogen bond O14-H···O12 2.05 Å  0.000
2          H15-N1-S2-O3 -47°; N1-S2-C5-S6 57°; S2-C5-S6-H17 94°; C5-C7-O8-H19 -160°; C7-C9-C10-N11 -57°; hydrogen bond O8-H···O12 2.10 Å     0.012
3          H15-N1-S2-O3 13°; N1-S2-C5-S6 66°; S2-C5-S6-H17 58°; C5-C7-O8-H19 -49°; C7-C9-C10-N11 164°; hydrogen bond O14-H···O12 2.11 Å      0.021
4          H15-N1-S2-O3 123°; N1-S2-C5-S6 -56°; S2-C5-S6-H17 -103°; C5-C7-O8-H19 -49°; C7-C9-C10-N11 163°; hydrogen bond O14-H···O12 2.08 Å  0.032
5          H15-N1-S2-O3 113°; N1-S2-C5-S6 -56°; S2-C5-S6-H17 -76°; C5-C7-O8-H19 -155°; C7-C9-C10-N11 -58°; hydrogen bond O8-H···O12 2.08 Å   0.047